**Calculated conformers (gas phase, atoms numbered as in the SMILES, hydrogens last, from a machine-learned potential, ±0.4 kJ/mol)**

CCO[C@H]1CCC[C@@H](NC(C)=O)C[C@H]1OCC:

conformer,shape,relative energy (kJ/mol)
1,C1-C2-O3-C4 -168°; C2-O3-C4-C5 162°; C7-C8-N9-C10 -77°; C8-N9-C10-C11 178°; C13-C14-O15-C16 -80°,0.0
2,C1-C2-O3-C4 177°; C2-O3-C4-C5 153°; C7-C8-N9-C10 -154°; C8-N9-C10-C11 -176°; C13-C14-O15-C16 -160°,2.7
3,C1-C2-O3-C4 82°; C2-O3-C4-C5 98°; C7-C8-N9-C10 -77°; C8-N9-C10-C11 -179°; C13-C14-O15-C16 -83°,10.2
4,C1-C2-O3-C4 80°; C2-O3-C4-C5 111°; C7-C8-N9-C10 -158°; C8-N9-C10-C11 -179°; C13-C14-O15-C16 -78°,10.8
5,C1-C2-O3-C4 180°; C2-O3-C4-C5 137°; C7-C8-N9-C10 -90°; C8-N9-C10-C11 175°; C13-C14-O15-C16 -85°,11.9

N#C[C@@H]1CCC[C@@H]2CCN[C@@H]21:

conformer,shape,relative energy (kJ/mol)
1,C2 on C3 equatorial; C8 on C7 equatorial; N10 on C11 axial,0.0
2,C2 on C3 axial; C8 on C7 axial; N10 on C11 equatorial,8.9
3,differs in other angles,12.6
4,differs in other angles,16.7

N#C[C@@H]1CCC[C@@H]2CCN[C@H]21:

conformer,shape,relative energy (kJ/mol)
1,C2 on C3 equatorial; C8 on C7 equatorial; N10 on C11 equatorial,0.0
2,C2 on C3 equatorial; C8 on C7 equatorial; N10 on C11 equatorial,9.3
3,differs in other angles,31.5

N#C[C@@H]1CCC[C@H]2CCN[C@@H]21:

conformer,shape,relative energy (kJ/mol)
1,C2 on C3 axial; C8 on C7 equatorial; N10 on C11 equatorial,0.0
2,C2 on C3 axial; C8 on C7 equatorial; N10 on C11 equatorial,3.2
3,differs in other angles,25.7
4,differs in other angles,31.7